**Conformers, computed (isolated molecules, atoms numbered as in the SMILES, hydrogens last, ±0.1 kcal/mol)**

**C=CCC(=C)/C=C/NC(C)=O**

conformer,shape,relative energy (kcal/mol)
1,C1-C2-C3-C4 -125°; C2-C3-C4-C5 -106°; C3-C4-C6-C7 2°; C6-C7-N8-C9 180°; C7-N8-C9-C10 -178°,0.00
2,C1-C2-C3-C4 -117°; C2-C3-C4-C5 9°; C3-C4-C6-C7 -1°; C6-C7-N8-C9 180°; C7-N8-C9-C10 178°,0.08
3,C1-C2-C3-C4 -121°; C2-C3-C4-C5 105°; C3-C4-C6-C7 -4°; C6-C7-N8-C9 -179°; C7-N8-C9-C10 179°,0.53
4,C1-C2-C3-C4 -132°; C2-C3-C4-C5 -110°; C3-C4-C6-C7 1°; C6-C7-N8-C9 176°; C7-N8-C9-C10 1°,0.88
5,C1-C2-C3-C4 -117°; C2-C3-C4-C5 9°; C3-C4-C6-C7 -1°; C6-C7-N8-C9 179°; C7-N8-C9-C10 0°,1.54

**C=CCC(=C)/C=C\NC(C)=O**

conformer,shape,relative energy (kcal/mol)
1,C1-C2-C3-C4 1°; C2-C3-C4-C5 -99°; C3-C4-C6-C7 -14°; C6-C7-N8-C9 175°; C7-N8-C9-C10 171°,0.00
2,C1-C2-C3-C4 -116°; C2-C3-C4-C5 11°; C3-C4-C6-C7 -135°; C6-C7-N8-C9 177°; C7-N8-C9-C10 -175°,0.93
3,C1-C2-C3-C4 -118°; C2-C3-C4-C5 -117°; C3-C4-C6-C7 -142°; C6-C7-N8-C9 178°; C7-N8-C9-C10 -174°,1.01
4,C1-C2-C3-C4 122°; C2-C3-C4-C5 -115°; C3-C4-C6-C7 -131°; C6-C7-N8-C9 175°; C7-N8-C9-C10 -176°,1.03
5,C1-C2-C3-C4 9°; C2-C3-C4-C5 -111°; C3-C4-C6-C7 -138°; C6-C7-N8-C9 176°; C7-N8-C9-C10 -177°,1.16

**C=CCC(=C)/C=C\[Si](C)(C)C**

conformer,shape,relative energy (kcal/mol)
1,C1-C2-C3-C4 -115°; C2-C3-C4-C5 10°; C3-C4-C6-C7 -118°; C6-C7-Si8-C9 39°,0.00
2,C1-C2-C3-C4 -116°; C2-C3-C4-C5 -113°; C3-C4-C6-C7 -132°; C6-C7-Si8-C9 151°,0.08
3,C1-C2-C3-C4 115°; C2-C3-C4-C5 112°; C3-C4-C6-C7 -125°; C6-C7-Si8-C9 154°,0.24
4,C1-C2-C3-C4 116°; C2-C3-C4-C5 -9°; C3-C4-C6-C7 -121°; C6-C7-Si8-C9 -83°,0.40
5,C1-C2-C3-C4 117°; C2-C3-C4-C5 -10°; C3-C4-C6-C7 -123°; C6-C7-Si8-C9 -88°,0.40

**C=CCC(=C)/C=C/c1ccc(OC)cc1**

conformer,shape,relative energy (kcal/mol)
1,C1-C2-C3-C4 -117°; C2-C3-C4-C5 8°; C3-C4-C6-C7 -2°; C6-C7-C8-C9 -7°; C10-C11-O12-C13 -180°,0.00
2,C1-C2-C3-C4 132°; C2-C3-C4-C5 107°; C3-C4-C6-C7 -1°; C6-C7-C8-C9 -175°; C10-C11-O12-C13 1°,0.02
3,C1-C2-C3-C4 132°; C2-C3-C4-C5 107°; C3-C4-C6-C7 -1°; C6-C7-C8-C9 11°; C10-C11-O12-C13 -1°,0.22
4,C1-C2-C3-C4 -123°; C2-C3-C4-C5 104°; C3-C4-C6-C7 -4°; C6-C7-C8-C9 -4°; C10-C11-O12-C13 -1°,0.54

**C=CCC(=C)/C=C\c1ccc(OC)cc1**

conformer,shape,relative energy (kcal/mol)
1,C1-C2-C3-C4 -126°; C2-C3-C4-C5 -119°; C3-C4-C6-C7 34°; C6-C7-C8-C9 -140°; C10-C11-O12-C13 179°,0.00
2,C1-C2-C3-C4 -126°; C2-C3-C4-C5 -119°; C3-C4-C6-C7 34°; C6-C7-C8-C9 -139°; C10-C11-O12-C13 2°,0.06
3,C1-C2-C3-C4 119°; C2-C3-C4-C5 -23°; C3-C4-C6-C7 17°; C6-C7-C8-C9 -130°; C10-C11-O12-C13 179°,0.54
4,C1-C2-C3-C4 119°; C2-C3-C4-C5 -24°; C3-C4-C6-C7 18°; C6-C7-C8-C9 -132°; C10-C11-O12-C13 0°,0.59
5,C1-C2-C3-C4 121°; C2-C3-C4-C5 -117°; C3-C4-C6-C7 -130°; C6-C7-C8-C9 -146°; C10-C11-O12-C13 -179°,0.66

**C=CC/C=C\C(=C)C#CC**

conformer,shape,relative energy (kcal/mol)
1,C1-C2-C3-C4 -118°; C2-C3-C4-C5 -96°; C4-C5-C6-C7 -168°,0.00
2,C1-C2-C3-C4 116°; C2-C3-C4-C5 95°; C4-C5-C6-C7 170°,0.02
3,C1-C2-C3-C4 14°; C2-C3-C4-C5 -105°; C4-C5-C6-C7 -168°,0.40
4,C1-C2-C3-C4 10°; C2-C3-C4-C5 -104°; C4-C5-C6-C7 44°,0.59
5,C1-C2-C3-C4 125°; C2-C3-C4-C5 -110°; C4-C5-C6-C7 -173°,0.77